A distorted molecule: calculated positions (Å) and forces (eV/Å, ±0.009); atoms in the order of the SMILES, hydrogens last

# C=CO[C@@H](C=C)c1ccc(Cl)cc1

Energy above the relaxed shape: 2.369 eV

atom,x (Å),y (Å),z (Å),Fx (eV/Å),Fy (eV/Å),Fz (eV/Å)
C1,-0.975,-2.732,-0.941,2.244,1.451,1.383
C2,-1.871,-2.126,-0.086,1.640,1.952,-3.071
O3,-2.104,-0.711,-0.057,0.214,-1.905,0.490
C4,-1.119,0.081,-0.731,-3.664,1.630,0.243
C5,-1.719,1.486,-0.931,-3.201,-0.935,0.887
C6,-1.226,2.618,-0.452,1.981,1.471,0.741
C7,0.099,0.132,-0.058,5.442,-0.798,3.852
C8,1.303,0.216,-0.679,1.586,0.297,-3.408
C9,2.597,0.342,-0.098,1.206,-0.108,-2.093
C10,2.686,0.222,1.235,0.774,1.046,1.728
Cl11,4.124,0.532,2.180,-0.013,-0.276,-0.553
C12,1.512,0.121,1.957,2.055,-0.055,4.963
C13,0.360,0.034,1.365,-7.535,0.018,-1.783
H14,0.087,-2.323,-1.302,-2.951,-0.211,0.505
H15,-0.874,-3.790,-0.864,-0.486,-0.731,0.028
H16,-2.622,-2.687,0.403,-0.662,-0.071,0.515
H17,-1.057,-0.215,-1.716,0.656,-1.463,-2.198
H18,-2.852,1.408,-1.242,2.437,0.358,0.221
H19,-0.186,2.699,0.026,-1.576,-0.497,-0.814
H20,-1.697,3.613,-0.509,-0.118,-0.885,-0.208
H21,1.321,0.186,-1.791,-0.096,0.224,0.704
H22,3.558,0.505,-0.710,-1.912,-0.357,0.813
H23,1.480,0.156,3.134,0.504,-0.235,-2.567
H24,-0.606,-0.049,1.958,1.475,0.077,-0.377